**Computed conformers (gas phase, atoms numbered as in the SMILES, hydrogens last, ±0.1 kcal/mol)**

CN(C)[C@H]1CC[C@@H](C(F)(F)F)C1:

conformer	shape	energy above the lowest (kcal/mol)
1	C1-N2-C4-C5 -177°; C6-C7-C8-F9 -60°	0.00
2	C1-N2-C4-C5 78°; C6-C7-C8-F9 -64°	1.38
3	C1-N2-C4-C5 168°; C6-C7-C8-F9 56°	1.50

CN(C)[C@H]1CC[C@H](C=O)C1:

conformer	shape	energy above the lowest (kcal/mol)
1	C1-N2-C4-C5 60°; C6-C7-C8-O9 1°	0.00
2	C1-N2-C4-C5 -177°; C6-C7-C8-O9 -123°	0.09
3	C1-N2-C4-C5 57°; C6-C7-C8-O9 114°	0.20
4	C1-N2-C4-C5 175°; C6-C7-C8-O9 -1°	1.25
5	C1-N2-C4-C5 166°; C6-C7-C8-O9 -120°	1.96